**Reaction enthalpies from bond strengths, calculated (gas phase, 298.15 K, bond dissociation enthalpies in kcal/mol, ±0.5 kcal/mol)**

NCCC(=O)CCl + O (water) -> NC(O)CC(=O)CCl + [H][H] (hydrogen): ΔH 12.2 kcal/mol
  broken: C-H in NCCC(=O)CCl 92.0, O-H in O (water) 118.6
  formed: C-O in NC(O)CC(=O)CCl 94.3, H-H in [H][H] (hydrogen) 104.1

NCCC(=O)Oc1ccccc1 + ClCl (chlorine) -> Cl (hydrogen chloride) + NCCC(=O)Oc1ccc(Cl)cc1: ΔH -28.9 kcal/mol
  broken: H-C in NCCC(=O)Oc1ccccc1 113.4, Cl-Cl in ClCl (chlorine) 57.8
  formed: H-Cl in Cl (hydrogen chloride) 103.0, C-Cl in NCCC(=O)Oc1ccc(Cl)cc1 97.1

NCCC(=O)S + OO (hydrogen peroxide) -> NCCO (ethanolamine) + O=C(O)S: ΔH -65.2 kcal/mol
  broken: C-C in NCCC(=O)S 82.9, O-O in OO (hydrogen peroxide) 50.1
  formed: C-O in NCCO (ethanolamine) 96.7, C-O in O=C(O)S 101.5

NCCC=O + [H][H] (hydrogen) -> CC=O (acetaldehyde) + CN (methylamine): ΔH -7.1 kcal/mol
  broken: C-C in NCCC=O 76.8, H-H in [H][H] (hydrogen) 104.1
  formed: C-H in CC=O (acetaldehyde) 95.3, C-H in CN (methylamine) 92.7